## Geometry and vibrations, calculated (gas phase, Å, at the energy minimum)

### C#C[C@@]1(B(O)OB(O)O)CC[C@@H](N)N[C@@]1(C#C)S(N)(=O)=O, C9H15B2N3O6S

Harmonic vibrations (cm^-1): 44, 52, 73, 86, 102, 104, 114, 123, 126, 135, 144, 154, 169, 208, 247, 264, 279, 294, 298, 316, 330, 344, 370, 395, 428, 435, 452, 471, 474, 484, 492, 512, 522, 538, 543, 564, 580, 605, 644, 652, 657, 664, 675, 676, 677, 701, 704, 788, 824, 831, 850, 893, 895, 941, 971, 1002, 1004, 1025, 1044, 1068, 1076, 1092, 1108, 1116, 1121, 1176, 1190, 1196, 1228, 1270, 1296, 1337, 1356, 1368, 1387, 1400, 1421, 1436, 1454, 1466, 1480, 1492, 1496, 1602, 1663, 2165, 2174, 3030, 3058, 3061, 3099, 3110, 3455, 3458, 3460, 3499, 3520, 3590, 3630, 3765, 3848, 3887
Zero-point energy: 170.3 kcal/mol
Entropy at 298.15 K (vibrations below 60 cm^-1 counted as 60): 630.7 J/(mol K)
Rotational constants (GHz): 0.424, 0.267, 0.240

36
C#C[C@@]1(B(O)OB(O)O)CC[C@@H](N)N[C@@]1(C#C)S(N)(=O)=O C9H15B2N3O6S
C -2.25 1.25 -1.07
C -1.23 0.97 -0.49
C 0.01 0.70 0.23
B 1.15 1.74 -0.23
O 2.29 1.77 0.52
O 0.98 2.66 -1.20
B 0.25 2.87 -2.35
O -0.42 4.05 -2.43
O 0.26 2.02 -3.40
C -0.25 0.90 1.75
C -1.31 -0.06 2.28
C -0.96 -1.52 1.98
N -2.03 -2.38 2.41
N -0.65 -1.72 0.55
C 0.39 -0.82 0.07
C 1.65 -1.13 0.75
C 2.69 -1.41 1.29
S 0.62 -1.25 -1.69
N 1.40 -2.67 -1.73
O -0.66 -1.46 -2.27
O 1.53 -0.27 -2.23
H -3.13 1.48 -1.61
H 2.89 2.44 0.19
H -0.85 4.14 -3.28
H 0.74 1.20 -3.22
H 0.69 0.76 2.28
H -0.56 1.93 1.92
H -2.28 0.17 1.82
H -1.42 0.06 3.36
H -0.06 -1.79 2.53
H -1.84 -3.33 2.15
H -2.91 -2.11 1.98
H -1.48 -1.53 -0.00
H 3.60 -1.62 1.79
H 0.83 -3.41 -1.33
H 2.32 -2.62 -1.30

### C#C[C@@]1(B(O)OB(O)O)CC[C@@H](N)N[C@]1(C#C)S(N)(=O)=O, C9H15B2N3O6S

Harmonic vibrations (cm^-1): 20, 46, 56, 82, 95, 101, 103, 120, 131, 137, 158, 165, 182, 207, 223, 246, 268, 289, 302, 315, 333, 354, 365, 382, 403, 427, 438, 454, 461, 484, 492, 518, 534, 540, 554, 572, 586, 610, 629, 632, 659, 661, 663, 666, 669, 686, 719, 744, 792, 829, 845, 860, 890, 920, 978, 991, 1004, 1034, 1063, 1067, 1080, 1092, 1115, 1133, 1138, 1173, 1192, 1198, 1226, 1268, 1310, 1312, 1358, 1375, 1386, 1395, 1402, 1428, 1434, 1484, 1490, 1495, 1516, 1577, 1663, 2167, 2175, 3007, 3051, 3065, 3110, 3120, 3457, 3462, 3500, 3520, 3528, 3592, 3648, 3813, 3824, 3892
Zero-point energy: 170.0 kcal/mol
Entropy at 298.15 K (vibrations below 60 cm^-1 counted as 60): 635.7 J/(mol K)
Rotational constants (GHz): 0.464, 0.244, 0.218

36
C#C[C@@]1(B(O)OB(O)O)CC[C@@H](N)N[C@]1(C#C)S(N)(=O)=O C9H15B2N3O6S
C 2.84 1.41 -0.43
C 1.73 1.03 -0.14
C 0.37 0.64 0.23
B 0.42 0.03 1.73
O -0.62 0.20 2.60
O 1.53 -0.61 2.14
B 1.72 -1.38 3.28
O 0.79 -1.51 4.26
O 2.89 -2.05 3.42
C -0.52 1.91 0.17
C -0.70 2.43 -1.25
C -1.28 1.36 -2.14
N -1.41 1.85 -3.49
N -0.37 0.20 -2.10
C -0.12 -0.41 -0.83
C 0.85 -1.50 -1.01
C 1.61 -2.41 -1.21
S -1.66 -1.29 -0.24
N -1.08 -2.30 0.91
O -2.53 -0.38 0.46
O -2.15 -2.00 -1.38
H 3.82 1.73 -0.68
H -1.42 0.51 2.18
H 0.02 -0.97 4.07
H 3.47 -1.88 2.67
H -1.51 1.69 0.58
H -0.06 2.66 0.80
H -1.36 3.29 -1.25
H 0.27 2.74 -1.66
H -2.29 1.10 -1.80
H -1.91 1.19 -4.08
H -0.50 2.00 -3.90
H -0.67 -0.51 -2.76
H 2.30 -3.20 -1.38
H -0.77 -3.19 0.55
H -1.72 -2.37 1.69

### C#C[C@@]1(B(O)OB(O)O)CC[C@H](N)N[C@]1(C#C)S(N)(=O)=O, C9H15B2N3O6S

Harmonic vibrations (cm^-1): 48, 78, 84, 100, 107, 116, 127, 135, 145, 147, 158, 168, 185, 234, 256, 264, 282, 288, 293, 310, 334, 368, 379, 389, 421, 430, 450, 462, 467, 480, 509, 513, 522, 541, 546, 572, 591, 600, 624, 639, 657, 664, 668, 672, 675, 697, 719, 774, 826, 839, 852, 888, 914, 942, 978, 998, 1030, 1034, 1077, 1079, 1085, 1098, 1114, 1126, 1160, 1163, 1187, 1191, 1227, 1273, 1290, 1327, 1357, 1376, 1391, 1399, 1417, 1429, 1435, 1474, 1474, 1493, 1504, 1608, 1653, 2156, 2160, 2982, 3039, 3054, 3092, 3113, 3453, 3457, 3496, 3498, 3500, 3600, 3613, 3800, 3852, 3866
Zero-point energy: 170.6 kcal/mol
Entropy at 298.15 K (vibrations below 60 cm^-1 counted as 60): 617.0 J/(mol K)
Rotational constants (GHz): 0.393, 0.305, 0.294

36
C#C[C@@]1(B(O)OB(O)O)CC[C@H](N)N[C@]1(C#C)S(N)(=O)=O C9H15B2N3O6S
C -0.54 -2.59 2.62
C -0.53 -1.81 1.70
C -0.57 -0.85 0.59
B -0.70 -1.64 -0.81
O -1.16 -2.92 -0.71
O -0.61 -1.07 -2.03
B 0.13 -0.20 -2.79
O -0.56 0.78 -3.45
O 1.44 -0.38 -3.07
C -1.85 0.02 0.77
C -1.91 1.17 -0.23
C -0.63 2.00 -0.21
N -0.53 3.01 -1.24
N 0.51 1.10 -0.40
C 0.64 0.12 0.67
C 0.79 0.73 2.00
C 0.92 1.28 3.06
S 2.21 -0.78 0.33
N 2.61 -1.58 1.68
O 3.20 0.21 0.10
O 1.91 -1.78 -0.65
H -0.56 -3.28 3.42
H -1.29 -3.31 -1.58
H 0.03 1.25 -4.04
H 1.85 -1.03 -2.49
H -2.73 -0.62 0.67
H -1.85 0.41 1.79
H -2.06 0.80 -1.24
H -2.75 1.82 0.01
H -0.55 2.52 0.76
H -1.14 3.79 -1.03
H -0.81 2.61 -2.13
H 1.36 1.66 -0.45
H 1.03 1.77 4.00
H 2.83 -0.95 2.44
H 1.91 -2.27 1.93

### C#C[C@@]1(Br)C[C@@H]2[C@@H]1[C@H](S(C)(=O)=O)OC[C@H]2C, C11H15BrO3S

Harmonic vibrations (cm^-1): 44, 52, 65, 75, 100, 126, 137, 160, 179, 218, 236, 244, 247, 272, 325, 330, 353, 396, 407, 413, 445, 486, 512, 526, 545, 587, 601, 654, 665, 697, 760, 800, 809, 884, 904, 920, 966, 971, 973, 981, 998, 1057, 1065, 1091, 1109, 1125, 1140, 1155, 1183, 1187, 1219, 1239, 1240, 1265, 1284, 1300, 1321, 1333, 1348, 1353, 1368, 1396, 1410, 1418, 1434, 1457, 1466, 1486, 1505, 1506, 1518, 2177, 3026, 3030, 3042, 3058, 3064, 3070, 3072, 3080, 3107, 3112, 3129, 3151, 3170, 3182, 3463
Zero-point energy: 154.3 kcal/mol
Entropy at 298.15 K (vibrations below 60 cm^-1 counted as 60): 548.7 J/(mol K)
Rotational constants (GHz): 0.450, 0.339, 0.253

31
C#C[C@@]1(Br)C[C@@H]2[C@@H]1[C@H](S(C)(=O)=O)OC[C@H]2C C11H15BrO3S
C -0.34 -4.16 1.09
C -0.60 -2.99 1.18
C -0.84 -1.57 1.28
Br -2.77 -1.26 1.37
C -0.11 -0.76 2.40
C -0.02 0.41 1.39
C -0.15 -0.62 0.28
C -0.68 0.06 -0.96
S -0.19 -0.85 -2.44
C -0.84 0.14 -3.75
O 1.25 -0.81 -2.52
O -0.87 -2.11 -2.40
O -0.20 1.39 -1.00
C 1.10 1.58 -0.41
C 1.10 1.39 1.13
C 0.93 2.70 1.88
H -0.12 -5.20 0.99
H 0.86 -1.21 2.58
H -0.65 -0.61 3.33
H -0.97 0.96 1.44
H 0.83 -1.06 0.08
H -1.77 0.10 -0.97
H -0.52 -0.35 -4.67
H -0.42 1.14 -3.67
H -1.92 0.15 -3.68
H 1.36 2.61 -0.67
H 1.81 0.91 -0.89
H 2.06 0.93 1.40
H 0.01 3.19 1.57
H 1.76 3.38 1.68
H 0.89 2.53 2.96

### C#C[C@@]1(Br)C[C@@H]2C[C@@H](S(N)(=O)=O)CC[C@@H]21, C10H14BrNO2S

Harmonic vibrations (cm^-1): 44, 50, 85, 113, 126, 142, 177, 184, 228, 234, 270, 306, 328, 333, 362, 403, 417, 446, 457, 488, 515, 546, 571, 622, 646, 652, 662, 713, 777, 824, 853, 872, 882, 903, 932, 947, 992, 999, 1037, 1051, 1082, 1091, 1111, 1135, 1150, 1175, 1186, 1207, 1228, 1238, 1262, 1273, 1294, 1319, 1325, 1347, 1370, 1381, 1398, 1403, 1411, 1486, 1491, 1504, 1507, 1593, 2170, 3041, 3045, 3050, 3056, 3078, 3084, 3089, 3098, 3103, 3108, 3150, 3461, 3536, 3648
Zero-point energy: 145.6 kcal/mol
Entropy at 298.15 K (vibrations below 60 cm^-1 counted as 60): 515.3 J/(mol K)
Rotational constants (GHz): 0.983, 0.193, 0.178

29
C#C[C@@]1(Br)C[C@@H]2C[C@@H](S(N)(=O)=O)CC[C@@H]21 C10H14BrNO2S
C 2.27 -0.56 4.20
C 1.91 0.05 3.23
C 1.45 0.73 2.04
Br 1.69 2.65 2.31
C 2.04 0.15 0.74
C 0.82 -0.80 0.70
C 0.22 -1.26 -0.61
C -0.53 -0.13 -1.32
S -1.34 -0.82 -2.75
N -1.99 0.50 -3.49
O -2.42 -1.64 -2.30
O -0.32 -1.33 -3.61
C -1.52 0.54 -0.38
C -0.74 1.23 0.74
C 0.05 0.23 1.57
H 2.60 -1.08 5.07
H 3.04 -0.28 0.81
H 2.01 0.89 -0.06
H 1.05 -1.68 1.31
H 0.99 -1.66 -1.26
H -0.50 -2.06 -0.41
H 0.16 0.61 -1.73
H -1.57 0.65 -4.39
H -3.00 0.43 -3.53
H -2.12 1.28 -0.92
H -2.20 -0.21 0.02
H -0.06 1.96 0.28
H -1.41 1.80 1.38
H -0.57 -0.18 2.37